Geometry and vibrations of CO[C@@H]1C[N@]1N(C)C, C5H12N2O (computed, isolated molecules, Å, at the energy minimum)

Harmonic vibrations (cm^-1): 71, 106, 147, 195, 232, 259, 279, 316, 376, 401, 444, 538, 659, 726, 830, 914, 970, 1028, 1051, 1062, 1102, 1107, 1118, 1161, 1172, 1188, 1209, 1245, 1266, 1273, 1301, 1396, 1433, 1458, 1472, 1485, 1493, 1498, 1500, 1505, 1516, 1521, 2982, 2985, 3005, 3066, 3088, 3099, 3110, 3127, 3130, 3147, 3149, 3232
Zero-point energy: 110.3 kcal/mol
Entropy at 298.15 K (vibrations below 60 cm^-1 counted as 60): 387.3 J/(mol K)
Rotational constants (GHz): 3.860, 1.407, 1.185

20
CO[C@@H]1C[N@]1N(C)C C5H12N2O
C -0.273 0.104 -2.915
O -0.608 0.050 -1.542
C 0.117 0.975 -0.820
C 1.464 0.615 -0.328
N 0.321 0.748 0.604
N -0.132 -0.556 1.045
C -1.547 -0.417 1.357
C 0.621 -0.841 2.255
H -0.480 1.093 -3.333
H 0.784 -0.130 -3.066
H -0.886 -0.634 -3.421
H -0.120 2.007 -1.061
H 1.759 -0.406 -0.535
H 2.249 1.347 -0.211
H -1.726 0.385 2.084
H -2.094 -0.204 0.442
H -1.901 -1.361 1.767
H 0.489 -0.062 3.015
H 0.283 -1.796 2.652
H 1.679 -0.919 2.012